Computed positions (Å), molecules relaxed and distorted. Atoms in the order of the SMILES, hydrogens last

COC(=S)CCC(C)=O

24.2 kJ/mol higher:
atom x y z
C1 -0.077 -1.769 -3.018
O2 -0.843 -1.103 -2.010
C3 -0.206 -0.287 -1.178
S4 1.391 0.042 -1.226
C5 -1.196 0.294 -0.204
C6 -0.572 1.107 0.908
C7 0.227 0.247 1.871
C8 1.321 0.898 2.727
O9 -0.003 -0.935 1.998
H10 -0.790 -2.381 -3.557
H11 0.694 -2.380 -2.556
H12 0.393 -1.041 -3.676
H13 -1.896 0.901 -0.783
H14 -1.763 -0.539 0.211
H15 -1.360 1.584 1.497
H16 0.062 1.901 0.517
H17 1.702 0.287 3.418
H18 2.074 1.274 1.982
H19 0.878 1.847 3.136

Relaxed:
atom x y z
C1 -0.077 -1.769 -3.018
O2 -0.843 -1.103 -2.010
C3 -0.206 -0.287 -1.178
S4 1.391 0.042 -1.226
C5 -1.196 0.294 -0.204
C6 -0.572 1.107 0.908
C7 0.227 0.247 1.871
C8 1.289 0.952 2.667
O9 -0.003 -0.935 1.998
H10 -0.790 -2.381 -3.557
H11 0.694 -2.380 -2.556
H12 0.393 -1.041 -3.676
H13 -1.896 0.901 -0.783
H14 -1.763 -0.539 0.211
H15 -1.360 1.584 1.497
H16 0.062 1.901 0.517
H17 1.702 0.287 3.418
H18 2.074 1.274 1.982
H19 0.878 1.847 3.136

C=CCSC(=O)COC

Relaxed:
atom x y z
C1 1.276 0.527 -3.711
C2 0.399 0.135 -2.790
C3 0.774 -0.642 -1.571
S4 0.465 0.374 -0.098
C5 0.254 -0.936 1.076
O6 0.329 -2.110 0.808
C7 0.014 -0.449 2.498
O8 -0.349 0.899 2.581
C9 -1.738 1.098 2.379
H10 0.962 1.081 -4.585
H11 2.329 0.299 -3.615
H12 -0.650 0.382 -2.901
H13 1.825 -0.925 -1.593
H14 0.175 -1.545 -1.457
H15 0.955 -0.573 3.035
H16 -0.731 -1.110 2.951
H17 -2.055 0.738 1.398
H18 -1.916 2.167 2.440
H19 -2.315 0.588 3.155

22.9 kJ/mol higher:
atom x y z
C1 1.291 0.526 -3.716
C2 0.420 0.164 -2.778
C3 0.791 -0.618 -1.540
S4 0.498 0.376 -0.064
C5 0.256 -0.955 1.109
O6 0.338 -2.088 0.787
C7 -0.014 -0.445 2.510
O8 -0.330 0.881 2.587
C9 -1.727 1.109 2.370
H10 0.948 1.081 -4.600
H11 2.306 0.276 -3.601
H12 -0.638 0.394 -2.927
H13 1.816 -0.953 -1.609
H14 0.123 -1.552 -1.410
H15 0.945 -0.577 3.071
H16 -0.721 -1.120 2.976
H17 -2.065 0.708 1.417
H18 -1.922 2.159 2.423
H19 -2.308 0.566 3.160

FC(F)C[C@@H](Cl)CCl

Relaxed:
atom x y z
F1 1.852 1.942 1.002
C2 0.668 1.342 0.716
F3 0.140 2.000 -0.355
C4 0.925 -0.103 0.377
C5 -0.311 -0.954 0.138
Cl6 -1.384 -0.913 1.581
C7 -1.169 -0.578 -1.056
Cl8 -0.237 -0.797 -2.560
H9 -0.002 1.493 1.560
H10 1.490 -0.532 1.203
H11 1.551 -0.130 -0.515
H12 -0.004 -1.991 0.037
H13 -2.030 -1.234 -1.113
H14 -1.490 0.456 -1.016

51.8 kJ/mol higher:
atom x y z
F1 1.852 1.942 1.002
C2 0.668 1.342 0.716
F3 0.140 2.000 -0.355
C4 0.925 -0.103 0.377
C5 -0.311 -0.954 0.138
Cl6 -1.384 -0.913 1.581
C7 -1.169 -0.578 -1.056
Cl8 -0.237 -0.797 -2.560
H9 -0.002 1.493 1.560
H10 1.490 -0.532 1.203
H11 1.551 -0.130 -0.515
H12 -0.004 -1.991 0.037
H13 -2.202 -1.366 -1.125
H14 -1.490 0.456 -1.016

CS[C@@H]1CC[C@H]1CC(=O)O

15.2 kJ/mol higher:
atom x y z
C1 -1.220 0.249 2.306
S2 0.355 -0.605 2.121
C3 0.998 0.149 0.626
C4 1.390 1.637 0.527
C5 1.032 1.550 -0.976
C6 0.131 0.345 -0.635
C7 -0.023 -0.807 -1.602
C8 -1.027 -1.810 -1.096
O9 -2.059 -1.533 -0.542
O10 -0.662 -3.079 -1.359
H11 -1.081 1.327 2.372
H12 -1.895 -0.005 1.493
H13 -1.643 -0.105 3.243
H14 1.865 -0.464 0.366
H15 0.679 2.267 1.060
H16 2.503 1.937 0.840
H17 0.562 2.412 -1.441
H18 1.896 1.242 -1.565
H19 -0.855 0.711 -0.347
H20 -0.405 -0.445 -2.560
H21 0.929 -1.301 -1.792
H22 -1.369 -3.640 -1.013

Relaxed:
atom x y z
C1 -1.220 0.249 2.306
S2 0.355 -0.605 2.121
C3 0.998 0.149 0.626
C4 1.390 1.637 0.527
C5 1.032 1.550 -0.976
C6 0.131 0.345 -0.635
C7 -0.023 -0.807 -1.602
C8 -1.027 -1.810 -1.096
O9 -2.059 -1.533 -0.542
O10 -0.662 -3.079 -1.359
H11 -1.081 1.327 2.372
H12 -1.895 -0.005 1.493
H13 -1.643 -0.105 3.243
H14 1.865 -0.464 0.366
H15 0.679 2.267 1.060
H16 2.402 1.909 0.811
H17 0.562 2.412 -1.441
H18 1.896 1.242 -1.565
H19 -0.855 0.711 -0.347
H20 -0.405 -0.445 -2.560
H21 0.929 -1.301 -1.792
H22 -1.369 -3.640 -1.013

Cc1ccc([C@@H](Cl)C[C@@H]2CO2)cc1

Relaxed:
atom x y z
C1 0.296 2.681 3.086
C2 0.504 1.621 2.042
C3 0.331 0.269 2.347
C4 0.501 -0.711 1.380
C5 0.855 -0.364 0.078
C6 0.983 -1.397 -1.006
Cl7 2.091 -2.723 -0.503
C8 -0.354 -2.012 -1.407
C9 -1.290 -0.953 -1.915
C10 -2.112 -1.167 -3.103
O11 -0.925 -0.371 -3.171
C12 1.032 0.980 -0.233
C13 0.860 1.961 0.739
H14 0.475 2.287 4.085
H15 0.965 3.525 2.927
H16 -0.727 3.059 3.056
H17 0.070 -0.017 3.357
H18 0.384 -1.755 1.643
H19 1.446 -0.950 -1.882
H20 -0.796 -2.514 -0.544
H21 -0.184 -2.755 -2.186
H22 -1.631 -0.226 -1.186
H23 -3.035 -0.616 -3.222
H24 -2.051 -2.116 -3.619
H25 1.305 1.264 -1.242
H26 1.009 3.001 0.480

41.7 kJ/mol higher:
atom x y z
C1 0.313 2.679 3.112
C2 0.526 1.602 2.065
C3 0.313 0.265 2.355
C4 0.533 -0.711 1.425
C5 0.842 -0.390 0.080
C6 0.961 -1.399 -1.023
Cl7 2.083 -2.683 -0.558
C8 -0.365 -1.998 -1.379
C9 -1.316 -0.970 -1.929
C10 -2.125 -1.209 -3.127
O11 -0.914 -0.352 -3.183
C12 1.005 0.977 -0.250
C13 0.865 1.979 0.731
H14 0.477 2.258 4.052
H15 0.972 3.570 2.949
H16 -0.737 3.067 3.021
H17 0.072 0.033 3.352
H18 0.353 -1.760 1.635
H19 1.437 -0.910 -1.887
H20 -0.798 -2.525 -0.530
H21 -0.199 -2.735 -2.162
H22 -1.641 -0.217 -1.188
H23 -3.067 -0.625 -3.176
H24 -2.069 -2.123 -3.612
H25 1.326 1.249 -1.240
H26 0.989 2.999 0.484

C#CCCC(=O)OC(=O)CC#C

23.8 kJ/mol higher:
atom x y z
C1 1.131 -3.749 1.166
C2 1.562 -2.704 0.764
C3 2.041 -1.358 0.300
C4 1.168 -0.237 0.848
C5 -0.170 -0.181 0.203
O6 -0.506 -0.758 -0.806
O7 -1.054 0.579 0.910
C8 -2.238 1.045 0.305
O9 -3.180 1.025 0.980
C10 -2.133 1.571 -1.081
C11 -0.894 2.275 -1.301
C12 0.125 2.903 -1.561
H13 0.761 -4.665 1.468
H14 2.079 -1.329 -0.806
H15 3.081 -1.250 0.591
H16 1.643 0.731 0.625
H17 1.043 -0.248 1.911
H18 -2.223 0.689 -1.737
H19 -3.034 2.202 -1.165
H20 1.032 3.418 -1.773

Relaxed:
atom x y z
C1 1.120 -3.725 1.151
C2 1.544 -2.668 0.756
C3 2.028 -1.365 0.307
C4 1.164 -0.224 0.835
C5 -0.192 -0.200 0.195
O6 -0.515 -0.764 -0.809
O7 -1.051 0.573 0.933
C8 -2.229 1.030 0.360
O9 -3.218 1.055 1.019
C10 -2.141 1.560 -1.058
C11 -0.903 2.281 -1.337
C12 0.119 2.879 -1.551
H13 0.748 -4.660 1.486
H14 2.037 -1.338 -0.782
H15 3.053 -1.224 0.649
H16 1.623 0.742 0.614
H17 1.041 -0.280 1.915
H18 -2.233 0.709 -1.732
H19 -3.007 2.204 -1.196
H20 1.013 3.415 -1.755